Computed proton affinities (gas phase, 298.15 K, ±0.019 eV)

FC(F)(F)C=CCS:

ion formed: atom | proton affinity (eV)
FC(F)(F)C=CC[SH2+]: S | 7.849

NC(=O)C=CCS:

NC(=[OH+])C=CCS: O | 9.140

O=C(O)C=CCS:

OC(=[OH+])C=CCS: O | 8.477
O=C(O)C=CC[SH2+]: S | 8.324

O=C(O)CC=CCS:

OC(=[OH+])CC=CCS: O | 8.839
O=C(O)CC=CC[SH2+]: S | 8.491

O=CC=CCS:

[OH+]=CC=CCS: O | 8.592

OC=CCS:

OC=CC[SH2+]: S | 8.482

SC=CCS:

SC=CC[SH2+]: S | 8.410
SCC=C[SH2+]: S | 7.962

SCC=CC1CO1:

[SH2+]CC=CC1CO1: S | 8.247

CN(C)C=CC[SiH3]:

C[NH+](C)C=CC[SiH3]: N | 9.723